Computed bond lengths and angles of C=C[C@H]1C[C@H](C(=O)OC)CO1 (gas phase, atoms numbered as in the SMILES, hydrogens last)

bond	length (Å)
C1=C2	1.331
C2-C3	1.488
C3-C4	1.531
C4-C5	1.533
C5-C6	1.504
C6=O7	1.205
C6-O8	1.344
O8-C9	1.433
C5-C10	1.553
C10-O11	1.412
O11-C3	1.427

angle	value (degrees)
C1-C2-C3	123.7
C2-C3-C4	114.5
C2-C3-O11	109.3
C4-C3-O11	103.5
C3-C4-C5	103.5
C4-C5-C6	113.3
C4-C5-C10	103.1
C6-C5-C10	109.6
C5-C6-O7	125.8
C5-C6-O8	110.8
O7-C6-O8	123.4
C6-O8-C9	114.5
C5-C10-O11	105.8
C10-O11-C3	105.6